Calculated bond lengths and angles of CC(=O)N[C@@H]1C[C@@]23CCCC[C@@H]2CC[C@H]3CN[C@@H](O)[C@H]1C (isolated molecules, atoms numbered as in the SMILES, hydrogens last):

| bond | length (Å) |
| --- | --- |
| C1-C2 | 1.509 |
| C2=O3 | 1.222 |
| C2-N4 | 1.355 |
| N4-C5 | 1.458 |
| C5-C6 | 1.539 |
| C6-C7 | 1.545 |
| C7-C8 | 1.546 |
| C8-C9 | 1.527 |
| C9-C10 | 1.524 |
| C10-C11 | 1.525 |
| C11-C12 | 1.529 |
| C12-C13 | 1.541 |
| C13-C14 | 1.541 |
| C14-C15 | 1.545 |
| C15-C16 | 1.534 |
| C16-N17 | 1.464 |
| N17-C18 | 1.443 |
| C18-O19 | 1.414 |
| C18-C20 | 1.528 |
| C20-C21 | 1.523 |
| C20-C5 | 1.535 |
| C12-C7 | 1.548 |
| C15-C7 | 1.560 |

| angle | value (degrees) |
| --- | --- |
| C1-C2-O3 | 122.1 |
| C1-C2-N4 | 115.7 |
| O3-C2-N4 | 122.3 |
| C2-N4-C5 | 122.1 |
| N4-C5-C6 | 110.1 |
| N4-C5-C20 | 107.0 |
| C6-C5-C20 | 114.4 |
| C5-C6-C7 | 120.6 |
| C6-C7-C8 | 105.9 |
| C6-C7-C12 | 110.9 |
| C6-C7-C15 | 120.4 |
| C8-C7-C12 | 109.6 |
| C8-C7-C15 | 107.3 |
| C12-C7-C15 | 102.5 |